## Bonds broken and formed, computed (gas phase, 298.15 K, bond dissociation enthalpies in kJ/mol, machine-learned potential, ±3 kJ/mol)

COC(=O)CNC(=O)NCNC(C)=O + ammonia, N -> CC(=O)NCNN + COC(=O)CNC=O: ΔH 186.0 kJ/mol
  broken: N-C in COC(=O)CNC(=O)NCNC(C)=O 410.8, N-H in ammonia, N 448.6
  formed: N-N in CC(=O)NCNN 276.2, C-H in COC(=O)CNC=O 397.2